# Bond dissociation enthalpy by substituent, computed (gas phase, 298.15 K, machine-learned potential, ±0.5 kcal/mol)

substituent: molecule; product; bond dissociation enthalpy (kcal/mol)
- H: FC(F)(F)c1ccoc1; FC(F)(F)c1c[c]oc1 + [H]; 119.7
- isopropyl: CC(C)c1cocc1C(F)(F)F; CC(C)c1[c]occ1C(F)(F)F + [H]; 120.1
- vinyl: C=Cc1cocc1C(F)(F)F; C=Cc1[c]occ1C(F)(F)F + [H]; 120.7
- formyl: O=Cc1cocc1C(F)(F)F; O=Cc1[c]occ1C(F)(F)F + [H]; 121.0
- methylthio: CSc1cocc1C(F)(F)F; CSc1[c]occ1C(F)(F)F + [H]; 121.4
- ethynyl: C#Cc1cocc1C(F)(F)F; C#Cc1[c]occ1C(F)(F)F + [H]; 121.5
- mercapto: FC(F)(F)c1cocc1S; FC(F)(F)c1co[c]c1S + [H]; 121.6
- methoxycarbonyl: COC(=O)c1cocc1C(F)(F)F; COC(=O)c1[c]occ1C(F)(F)F + [H]; 121.8

- H: CSCC(C)(C)C; C[S] + [CH2]C(C)(C)C; 73.0
- ethyl: CCCSCC(C)(C)C; CCC[S] + [CH2]C(C)(C)C; 73.6
- methyl: CCSCC(C)(C)C; CC[S] + [CH2]C(C)(C)C; 73.6
- acetoxy: CC(=O)OCSCC(C)(C)C; CC(=O)OC[S] + [CH2]C(C)(C)C; 74.7
- methylthio: CSCSCC(C)(C)C; CSC[S] + [CH2]C(C)(C)C; 75.0
- carbamoyl: CC(C)(C)CSCC(N)=O; [CH2]C(C)(C)C + NC(=O)C[S]; 75.2
- ethynyl: C#CCSCC(C)(C)C; C#CC[S] + [CH2]C(C)(C)C; 75.8
- acetyl: CC(=O)CSCC(C)(C)C; CC(=O)C[S] + [CH2]C(C)(C)C; 76.1

- dimethylamino: CN(C)c1coc(C2CC2)n1; CN(C)c1[c]oc(C2CC2)n1 + [H]; 111.9
- tert-butyl: CC(C)(C)c1coc(C2CC2)n1; CC(C)(C)c1[c]oc(C2CC2)n1 + [H]; 121.1
- cyclopropyl: c1oc(C2CC2)nc1C1CC1; [c]1oc(C2CC2)nc1C1CC1 + [H]; 121.2
- methyl: Cc1coc(C2CC2)n1; Cc1[c]oc(C2CC2)n1 + [H]; 121.3
- H: c1coc(C2CC2)n1; [c]1cnc(C2CC2)o1 + [H]; 121.4
- hydroxymethyl: OCc1coc(C2CC2)n1; OCc1[c]oc(C2CC2)n1 + [H]; 121.7
- methylthio: CSc1coc(C2CC2)n1; CSc1[c]oc(C2CC2)n1 + [H]; 122.3
- mercapto: Sc1coc(C2CC2)n1; Sc1[c]oc(C2CC2)n1 + [H]; 122.3